Distorted molecules: computed positions (Å), displacements from the relaxed shape (Å), forces (eV/Å, ±0.009) and work on the way back, half of force times distance (eV); atoms in the order of the SMILES, hydrogens last

# C=CC[C@@H](O)[C@H](O)CCC(=O)O

atom x y z dx dy dz Fx Fy Fz work
C1 -3.049 0.802 -1.805 0.058 -0.063 0.095 -0.329 3.142 -3.200 0.261
C2 -1.872 0.365 -2.231 0.029 -0.015 -0.029 -0.640 -2.098 3.100 0.038
C3 -1.254 -0.782 -1.452 0.010 -0.004 0.050 -0.552 -1.013 -1.726 0.044
C4 -0.167 -0.291 -0.555 -0.021 0.011 0.020 1.542 -1.402 0.830 0.016
O5 -0.636 0.577 0.448 0.026 -0.027 0.048 -1.816 2.131 -1.212 0.081
C6 0.493 -1.477 0.232 0.020 -0.025 0.019 -1.411 0.787 -0.829 0.032
O7 -0.436 -1.947 1.161 0.018 -0.017 -0.012 -1.298 0.699 1.066 0.024
C8 1.779 -1.149 0.899 -0.041 -0.026 0.042 2.397 0.937 -2.588 0.116
C9 1.881 -0.020 1.871 0.071 -0.041 0.010 -4.390 1.713 -0.545 0.194
C10 1.899 1.393 1.253 0.001 0.013 0.026 1.773 -1.419 -2.453 0.040
O11 2.319 1.637 0.106 0.038 0.019 -0.004 -1.050 -0.496 2.221 0.029
O12 1.553 2.374 2.067 0.000 0.019 -0.025 -0.491 -1.565 1.397 0.032
H13 -3.472 1.678 -2.378 0.040 -0.049 0.031 0.285 -0.892 0.846 -0.041
H14 -3.705 0.388 -1.115 0.019 -0.005 0.031 -0.530 -0.983 1.287 -0.017
H15 -1.275 0.811 -2.952 0.034 -0.064 0.012 0.686 0.954 -1.319 0.027
H16 -0.828 -1.480 -2.236 0.006 -0.010 -0.007 -0.222 0.453 1.091 0.007
H17 -2.028 -1.340 -0.865 -0.025 -0.019 0.046 0.645 0.512 -0.501 0.024
H18 0.639 0.159 -1.118 0.004 -0.036 0.040 0.145 0.454 -0.326 0.014
H19 -1.238 1.249 -0.039 0.042 0.055 0.007 1.327 -1.529 1.340 0.009
H20 0.622 -2.269 -0.508 -0.019 0.007 -0.024 0.334 -0.058 0.148 0.005
H21 -0.896 -1.133 1.498 0.010 0.018 -0.015 0.556 -1.154 -0.365 0.005
H22 2.164 -2.039 1.330 0.015 -0.010 -0.034 0.258 -0.841 0.573 0.004
H23 2.506 -0.896 0.043 -0.037 0.005 -0.028 -0.757 -0.389 1.091 0.002
H24 0.993 -0.022 2.561 0.056 -0.015 0.052 0.637 -0.008 -0.569 -0.003
H25 2.661 -0.125 2.509 -0.018 -0.071 -0.009 2.724 -0.198 1.659 0.025
H26 1.660 3.105 1.509 -0.020 -0.083 -0.110 0.179 2.263 -1.018 0.040

Sum of the work: 1.008 eV. Energy above the relaxed shape: 1.019 eV

# C=C/C=C/C=C/C=C\CC

atom x y z dx dy dz Fx Fy Fz work
C1 -2.620 0.341 -4.991 0.034 0.017 -0.040 -1.084 0.445 1.863 0.052
C2 -1.804 -0.022 -3.998 -0.052 0.021 0.032 4.023 -2.087 -1.570 0.152
C3 -1.803 0.327 -2.586 0.032 0.004 0.047 -2.451 1.011 -1.714 0.077
C4 -0.877 -0.064 -1.726 0.050 -0.017 -0.020 -4.476 3.690 3.004 0.173
C5 -1.021 0.354 -0.331 -0.013 0.033 -0.015 2.066 -1.528 -1.191 0.030
C6 -0.121 -0.010 0.594 -0.018 0.044 -0.020 1.708 -1.385 -0.560 0.040
C7 -0.237 0.335 1.958 -0.041 0.003 -0.047 3.154 -1.233 1.821 0.109
C8 0.703 -0.031 2.930 0.047 -0.019 -0.056 -3.463 1.428 1.806 0.146
C9 1.908 -0.898 2.884 0.021 -0.046 0.029 -0.414 4.576 -2.767 0.150
C10 3.117 0.024 3.074 -0.040 0.056 -0.010 1.144 -3.699 2.220 0.138
H11 -3.487 0.909 -4.680 0.022 -0.019 0.001 -0.203 0.228 -0.269 0.005
H12 -2.606 0.005 -5.990 -0.050 -0.024 -0.005 0.462 -0.283 -0.800 0.006
H13 -0.799 -0.665 -4.372 0.105 -0.015 -0.046 -2.690 1.545 1.200 0.180
H14 -2.692 0.946 -2.281 -0.010 0.015 0.049 1.042 -0.573 -0.045 0.011
H15 -0.171 -0.634 -2.058 -0.088 0.023 -0.046 4.417 -3.280 -1.441 0.199
H16 -1.823 0.951 -0.033 0.027 0.015 -0.020 -1.271 0.813 0.155 0.013
H17 0.798 -0.642 0.334 0.065 0.026 0.034 -1.527 0.929 0.026 0.037
H18 -1.041 0.954 2.208 -0.002 -0.010 -0.053 -1.009 0.826 0.658 0.021
H19 0.419 0.372 4.005 -0.041 -0.004 0.025 0.724 -0.769 -2.130 0.040
H20 1.921 -1.314 1.918 -0.009 0.017 0.040 0.443 -0.605 -1.390 0.035
H21 1.865 -1.672 3.496 0.020 -0.016 -0.098 -0.174 -3.139 3.242 0.135
H22 4.007 -0.704 3.081 -0.036 -0.039 0.031 -0.775 1.613 -0.353 0.023
H23 3.106 0.491 4.061 -0.024 0.031 0.004 -0.112 0.034 -0.109 -0.002
H24 3.112 0.747 2.342 -0.144 0.006 0.018 0.463 1.446 -1.655 0.044

Sum of the work: 1.813 eV. Energy above the relaxed shape: 1.827 eV